## Computed vibrations (gas phase, harmonic)

### C=CO[C@H](/C=C/S)c1ccc(C#N)cc1, C12H11NOS

Frequencies (harmonic, cm-1): 29, 32, 60, 78, 118, 127, 135, 168, 220, 238, 256, 275, 285, 318, 385, 405, 459, 500, 532, 555, 569, 636, 654, 707, 732, 743, 792, 804, 841, 847, 857, 878, 955, 964, 972, 977, 990, 994, 1031, 1040, 1128, 1150, 1195, 1213, 1221, 1231, 1253, 1305, 1314, 1327, 1350, 1362, 1368, 1441, 1447, 1545, 1615, 1659, 1672, 1680, 2281, 2705, 3028, 3162, 3170, 3176, 3180, 3198, 3209, 3210, 3213, 3274
Zero-point energy: 123.6 kcal/mol
Entropy at 298.15 K (vibrations below 60 cm^-1 counted as 60): 514.0 J/(mol K)
Rotational constants (GHz): 0.721, 0.286, 0.225

### C=CO[C@H](/C=C\S)c1ccc(C#N)cc1, C12H11NOS

Frequencies (harmonic, cm-1): 11, 47, 54, 95, 106, 137, 146, 167, 192, 204, 249, 262, 341, 373, 404, 462, 474, 512, 546, 556, 567, 619, 655, 701, 714, 729, 752, 780, 845, 852, 858, 893, 951, 962, 978, 988, 994, 995, 1038, 1046, 1070, 1132, 1198, 1209, 1222, 1234, 1237, 1307, 1319, 1338, 1356, 1370, 1386, 1438, 1454, 1548, 1613, 1659, 1664, 1682, 2280, 2719, 3020, 3172, 3174, 3177, 3204, 3204, 3210, 3210, 3225, 3269
Zero-point energy: 123.7 kcal/mol
Entropy at 298.15 K (vibrations below 60 cm^-1 counted as 60): 510.1 J/(mol K)
Rotational constants (GHz): 0.986, 0.287, 0.235

### N[C@H](C(=O)NCC=O)C(F)(F)F, C5H7F3N2O2

Frequencies (harmonic, cm-1): 22, 46, 66, 92, 132, 169, 216, 243, 272, 290, 316, 336, 377, 497, 524, 589, 595, 658, 684, 710, 731, 806, 842, 904, 936, 997, 1095, 1127, 1154, 1179, 1212, 1236, 1239, 1252, 1294, 1359, 1384, 1412, 1416, 1486, 1550, 1672, 1754, 1787, 2970, 3027, 3054, 3084, 3512, 3587, 3606
Zero-point energy: 85.1 kcal/mol
Entropy at 298.15 K (vibrations below 60 cm^-1 counted as 60): 459.9 J/(mol K)
Rotational constants (GHz): 2.084, 0.464, 0.413

### c1ccc(CSc2ncnc3nnccc23)cc1, C13H10N4S

Frequencies (harmonic, cm-1): 16, 24, 51, 87, 126, 145, 180, 193, 227, 313, 341, 400, 409, 410, 471, 475, 488, 529, 572, 585, 593, 627, 695, 697, 704, 711, 781, 823, 836, 850, 855, 856, 861, 876, 934, 985, 987, 991, 1007, 1015, 1019, 1050, 1057, 1095, 1099, 1170, 1178, 1192, 1200, 1201, 1230, 1276, 1285, 1330, 1334, 1342, 1363, 1408, 1446, 1452, 1490, 1491, 1533, 1571, 1602, 1626, 1634, 1653, 3072, 3142, 3168, 3183, 3188, 3192, 3195, 3201, 3209, 3216
Zero-point energy: 131.3 kcal/mol
Entropy at 298.15 K (vibrations below 60 cm^-1 counted as 60): 499.0 J/(mol K)
Rotational constants (GHz): 0.812, 0.223, 0.207

### N#Cc1nc2ccccc2[nH]1, C8H5N3

Frequencies (harmonic, cm-1): 95, 136, 251, 254, 386, 421, 451, 456, 489, 584, 585, 627, 635, 704, 756, 778, 834, 863, 914, 957, 995, 1005, 1030, 1139, 1164, 1206, 1253, 1303, 1336, 1389, 1442, 1477, 1530, 1549, 1632, 1671, 2293, 3190, 3201, 3211, 3219, 3669
Zero-point energy: 73.0 kcal/mol
Entropy at 298.15 K (vibrations below 60 cm^-1 counted as 60): 368.6 J/(mol K)
Rotational constants (GHz): 3.944, 0.723, 0.611

### CC(C)C[Si](C)(C)CN(C)COc1[nH]nnc1F, C11H23FN4OSi

Frequencies (harmonic, cm-1): 17, 24, 30, 47, 60, 74, 87, 108, 127, 147, 158, 173, 184, 196, 206, 214, 239, 243, 253, 260, 275, 309, 318, 342, 375, 390, 414, 420, 439, 501, 600, 624, 646, 656, 686, 699, 702, 716, 720, 752, 767, 773, 795, 838, 846, 855, 874, 886, 930, 971, 981, 992, 1050, 1052, 1053, 1070, 1091, 1120, 1157, 1172, 1197, 1222, 1238, 1245, 1251, 1262, 1275, 1292, 1298, 1322, 1328, 1350, 1358, 1364, 1371, 1406, 1422, 1424, 1452, 1456, 1459, 1465, 1469, 1472, 1475, 1492, 1500, 1504, 1510, 1511, 1514, 1515, 1538, 1703, 2927, 2968, 2978, 3006, 3011, 3025, 3025, 3027, 3029, 3030, 3036, 3084, 3097, 3101, 3102, 3107, 3108, 3110, 3111, 3112, 3118, 3147, 3594
Zero-point energy: 216.2 kcal/mol
Entropy at 298.15 K (vibrations below 60 cm^-1 counted as 60): 642.8 J/(mol K)
Rotational constants (GHz): 0.557, 0.208, 0.167